Calculated conformers of C[Si](C)(C)[C@H](O)/C=C/C(=O)c1ccco1 (gas phase, atoms numbered as in the SMILES, hydrogens last, machine-learned potential, ±0.4 kJ/mol)

conformer: shape | relative energy (kJ/mol)
1: C1-Si2-C5-O6 -177°; Si2-C5-O6-H26 -176°; Si2-C5-C7-C8 107°; C7-C8-C9-O10 2°; C8-C9-C11-C12 -180° | 0.00
2: C1-Si2-C5-O6 180°; Si2-C5-O6-H26 -179°; Si2-C5-C7-C8 104°; C7-C8-C9-O10 -2°; C8-C9-C11-C12 0° | 4.69
3: C1-Si2-C5-O6 -176°; Si2-C5-O6-H26 56°; Si2-C5-C7-C8 111°; C7-C8-C9-O10 3°; C8-C9-C11-C12 -180° | 5.82
4: C1-Si2-C5-O6 -56°; Si2-C5-O6-H26 58°; Si2-C5-C7-C8 110°; C7-C8-C9-O10 1°; C8-C9-C11-C12 -178° | 5.83
5: C1-Si2-C5-O6 -176°; Si2-C5-O6-H26 56°; Si2-C5-C7-C8 112°; C7-C8-C9-O10 4°; C8-C9-C11-C12 1° | 9.33